**Conformers (computed, isolated molecules, atoms numbered as in the SMILES, hydrogens last, ±0.1 kcal/mol)**

**C=C(C)CC(=O)C(=O)Cc1ccc(C)cc1**

conformer: shape, energy above the lowest (kcal/mol)
1: C1-C2-C4-C5 99°; C2-C4-C5-O6 101°; C4-C5-C7-O8 -33°; C5-C7-C9-C10 -70°; C7-C9-C10-C11 -77°, 0.00
2: C1-C2-C4-C5 39°; C2-C4-C5-O6 -114°; C4-C5-C7-O8 23°; C5-C7-C9-C10 71°; C7-C9-C10-C11 73°, 0.69
3: C1-C2-C4-C5 -113°; C2-C4-C5-O6 89°; C4-C5-C7-O8 -23°; C5-C7-C9-C10 -79°; C7-C9-C10-C11 -85°, 1.01
4: C1-C2-C4-C5 110°; C2-C4-C5-O6 -5°; C4-C5-C7-O8 -28°; C5-C7-C9-C10 -73°; C7-C9-C10-C11 99°, 1.60
5: C1-C2-C4-C5 -98°; C2-C4-C5-O6 -84°; C4-C5-C7-O8 0°; C5-C7-C9-C10 -82°; C7-C9-C10-C11 -79°, 1.63

**C=C(C)CC(=O)C(=O)Cc1ccc(OC)cc1**

1: C1-C2-C4-C5 -30°; C2-C4-C5-O6 113°; C4-C5-C7-O8 -22°; C5-C7-C9-C10 -71°; C7-C9-C10-C11 -74°, 0.00
2: C1-C2-C4-C5 -62°; C2-C4-C5-O6 112°; C4-C5-C7-O8 -30°; C5-C7-C9-C10 -72°; C7-C9-C10-C11 -73°, 0.09
3: C1-C2-C4-C5 -114°; C2-C4-C5-O6 5°; C4-C5-C7-O8 -23°; C5-C7-C9-C10 -72°; C7-C9-C10-C11 -72°, 0.93
4: C1-C2-C4-C5 -112°; C2-C4-C5-O6 8°; C4-C5-C7-O8 -18°; C5-C7-C9-C10 -74°; C7-C9-C10-C11 -79°, 0.94
5: C1-C2-C4-C5 -113°; C2-C4-C5-O6 10°; C4-C5-C7-O8 -23°; C5-C7-C9-C10 -72°; C7-C9-C10-C11 -81°, 0.97

**C=C(C)CC(=O)C(=O)Cc1cccs1**

1: C1-C2-C4-C5 109°; C2-C4-C5-O6 107°; C4-C5-C7-O8 -33°; C5-C7-C9-C10 -65°; C7-C9-C10-C11 -63°, 0.00
2: C1-C2-C4-C5 48°; C2-C4-C5-O6 -117°; C4-C5-C7-O8 24°; C5-C7-C9-C10 73°; C7-C9-C10-C11 74°, 0.87
3: C1-C2-C4-C5 -109°; C2-C4-C5-O6 95°; C4-C5-C7-O8 -27°; C5-C7-C9-C10 -78°; C7-C9-C10-C11 -91°, 1.26
4: C1-C2-C4-C5 97°; C2-C4-C5-O6 83°; C4-C5-C7-O8 0°; C5-C7-C9-C10 81°; C7-C9-C10-C11 -90°, 1.49
5: C1-C2-C4-C5 111°; C2-C4-C5-O6 -1°; C4-C5-C7-O8 -19°; C5-C7-C9-C10 -72°; C7-C9-C10-C11 -68°, 1.86